# Calculated conformers (isolated molecules, atoms numbered as in the SMILES, hydrogens last, ±0.1 kcal/mol)

## C/C(=N\OC(N)=O)N(O)c1snc([Si](C)(C)C)c1O

conformer,shape,energy above the lowest (kcal/mol)
1,C2-N3-O4-C5 174°; N3-O4-C5-N6 0°; O4-C5-N6-H23 -172°; C1-C2-N8-O9 -32°; C2-N8-O9-H25 126°; hydrogen bond O19-H···N3 1.93 Å,0.00
2,C2-N3-O4-C5 82°; N3-O4-C5-N6 170°; O4-C5-N6-H23 -17°; C1-C2-N8-O9 -177°; C2-N8-O9-H25 7°; hydrogen bond O9-H···N3 1.89 Å; hydrogen bond O19-H···O7 1.94 Å,0.21
3,C2-N3-O4-C5 174°; N3-O4-C5-N6 -1°; O4-C5-N6-H23 -5°; C1-C2-N8-O9 40°; C2-N8-O9-H25 80°; hydrogen bond O19-H···O9 2.07 Å,1.94
4,C2-N3-O4-C5 166°; N3-O4-C5-N6 177°; O4-C5-N6-H23 -168°; C1-C2-N8-O9 -179°; C2-N8-O9-H25 7°; hydrogen bond O9-H···N3 1.85 Å; hydrogen bond O19-H···O9 2.13 Å,3.37
5,C2-N3-O4-C5 176°; N3-O4-C5-N6 176°; O4-C5-N6-H23 167°; C1-C2-N8-O9 -179°; C2-N8-O9-H25 2°; hydrogen bond O9-H···N3 1.86 Å; hydrogen bond O19-H···O9 2.19 Å,3.44

## CC(=O)C[C@@](O[C@@H]1CS[C@](OC=O)(C(=O)O)C1)(C(C)=O)C(F)F

conformer,shape,energy above the lowest (kcal/mol)
1,C1-C2-C4-C5 167°; C2-C4-C5-O6 -61°; C4-C5-O6-C7 -21°; C5-O6-C7-C8 -88°; S9-C10-O11-C12 -170°,0.00
2,C1-C2-C4-C5 116°; C2-C4-C5-O6 -64°; C4-C5-O6-C7 -175°; C5-O6-C7-C8 -131°; S9-C10-O11-C12 -169°,2.52
3,C1-C2-C4-C5 -81°; C2-C4-C5-O6 75°; C4-C5-O6-C7 172°; C5-O6-C7-C8 -130°; S9-C10-O11-C12 -169°,2.82
4,C1-C2-C4-C5 145°; C2-C4-C5-O6 -59°; C4-C5-O6-C7 -173°; C5-O6-C7-C8 -125°; S9-C10-O11-C12 -65°,2.86
5,C1-C2-C4-C5 157°; C2-C4-C5-O6 -82°; C4-C5-O6-C7 47°; C5-O6-C7-C8 -160°; S9-C10-O11-C12 -169°,4.36

## O=Cc1ccccc1OC[C@@H]1C[C@H](O)NCC[C@@H]1S

conformer,shape,energy above the lowest (kcal/mol)
1,O1-C2-C3-C4 0°; C7-C8-O9-C10 -3°; C8-O9-C10-C11 -177°; O9-C10-C11-C12 179°; C12-C13-O14-H31 -75°,0.00
2,O1-C2-C3-C4 0°; C7-C8-O9-C10 0°; C8-O9-C10-C11 -179°; O9-C10-C11-C12 -172°; C12-C13-O14-H31 -58°,0.61
3,O1-C2-C3-C4 175°; C7-C8-O9-C10 -6°; C8-O9-C10-C11 -177°; O9-C10-C11-C12 177°; C12-C13-O14-H31 -54°,1.20
4,O1-C2-C3-C4 -1°; C7-C8-O9-C10 -6°; C8-O9-C10-C11 -176°; O9-C10-C11-C12 57°; C12-C13-O14-H31 -156°,1.27
5,O1-C2-C3-C4 -2°; C7-C8-O9-C10 -9°; C8-O9-C10-C11 -77°; O9-C10-C11-C12 -53°; C12-C13-O14-H31 -164°,3.83

## O/N=C/OCc1cnco1

conformer,shape,energy above the lowest (kcal/mol)
1,H11-O1-N2-C3 178°; N2-C3-O4-C5 1°; C3-O4-C5-C6 80°; O4-C5-C6-C7 -101°,0.00
2,H11-O1-N2-C3 180°; N2-C3-O4-C5 0°; C3-O4-C5-C6 -179°; O4-C5-C6-C7 1°,0.88
3,H11-O1-N2-C3 178°; N2-C3-O4-C5 1°; C3-O4-C5-C6 80°; O4-C5-C6-C7 17°,1.67

## O/N=C\OCc1cnco1

conformer,shape,energy above the lowest (kcal/mol)
1,H11-O1-N2-C3 180°; N2-C3-O4-C5 -177°; C3-O4-C5-C6 77°; O4-C5-C6-C7 102°,0.00
2,H11-O1-N2-C3 -180°; N2-C3-O4-C5 176°; C3-O4-C5-C6 -71°; O4-C5-C6-C7 112°,0.01
3,H11-O1-N2-C3 180°; N2-C3-O4-C5 179°; C3-O4-C5-C6 179°; O4-C5-C6-C7 1°,1.21

## CN[C@@]1(OC(=O)[C@@H]2CC[C@@H]3CCCCC[C@@H]3C2)CCS[C@@H]1C#N

conformer,shape,energy above the lowest (kcal/mol)
1,C1-N2-C3-O4 52°; N2-C3-O4-C5 55°; C3-O4-C5-O6 2°; O4-C5-C7-C8 61°; C5 on C7 equatorial; C11 on C10 axial; C15 on C16 equatorial; hydrogen bond N2-H···O6 2.29 Å,0.00
2,C1-N2-C3-O4 53°; N2-C3-O4-C5 52°; C3-O4-C5-O6 5°; O4-C5-C7-C8 -171°; C5 on C7 equatorial; C11 on C10 axial; C15 on C16 equatorial; hydrogen bond N2-H···O6 2.27 Å,0.27
3,C1-N2-C3-O4 52°; N2-C3-O4-C5 58°; C3-O4-C5-O6 0°; O4-C5-C7-C8 -62°; C5 on C7 equatorial; C11 on C10 axial; C15 on C16 equatorial,0.75
4,C1-N2-C3-O4 -58°; N2-C3-O4-C5 -62°; C3-O4-C5-O6 0°; O4-C5-C7-C8 -162°; C5 on C7 equatorial; C11 on C10 axial; C15 on C16 equatorial; hydrogen bond N2-H···O6 2.26 Å,2.14
5,C1-N2-C3-O4 52°; N2-C3-O4-C5 62°; C3-O4-C5-O6 -2°; O4-C5-C7-C8 54°,3.92